**Calculated electron affinities of radicals (gas phase, 298.15 K, ±1.9 kJ/mol)**

radical,anion,electron affinity (kJ/mol)
NC(=O)[C]1CC(C2CC2)CO1,NC(=O)[C-]1CC(C2CC2)CO1,85.6
C#CC[C](N)C(=O)O,C#CC[C-](N)C(=O)O,117.1
C[C](C=O)C[SiH3],C[C-](C=O)C[SiH3],160.2
CCC[C](C=O)CCCl,CCC[C-](C=O)CCCl,198.2
[NH]C(=O)C1CC(C2CC2)CO1,[NH-]C(=O)C1CC(C2CC2)CO1,287.7
[C]#CCC(N)C(=O)O,[C-]#CCC(N)C(=O)O,340.8
C#CCC(N)C([O])=O,C#CCC(N)C(=O)[O-],359.5